Calculated positions (bohr) and forces (hartree/bohr, ±0.00018), distorted molecules. Atoms in the order of the SMILES, hydrogens last

N#C[C@](N)(CC1CC1)c1ccc(N)cc1:

Energy above the relaxed shape: 0.1930 hartree

30
positions, forces
N -2.501 -5.418 2.311 -0.0677 -0.2471 0.0845
C -2.029 -3.565 1.669 0.0942 0.2840 -0.1000
C -0.981 -0.773 1.022 -0.0140 -0.0339 0.0983
N -1.552 0.772 3.360 0.0262 0.0057 -0.0381
C -2.579 0.418 -0.742 -0.0053 -0.0774 -0.1555
C -5.269 -0.085 -0.655 -0.0927 0.0684 0.0407
C -6.683 2.271 0.683 0.0229 0.0252 -0.0071
C -7.079 1.867 -2.050 -0.0188 -0.0352 -0.0394
C 1.831 -0.811 0.329 -0.0811 0.1080 0.0557
C 3.087 1.601 0.715 -0.0308 -0.0804 -0.0166
C 5.485 1.538 -0.022 0.0799 0.0890 -0.0059
C 6.578 -0.539 -1.097 0.0620 -0.0190 -0.0290
N 9.292 -0.242 -2.084 -0.0598 -0.0381 0.0075
C 5.136 -2.808 -1.423 0.2043 -0.0050 -0.0512
C 2.825 -2.771 -0.793 -0.1017 -0.1321 0.0118
H -0.483 0.239 4.731 0.0233 -0.0126 0.0400
H -3.334 1.039 3.909 -0.0105 -0.0089 -0.0074
H -2.166 -0.853 -2.692 0.0028 0.0272 0.0347
H -1.993 2.180 -1.484 0.0011 0.0242 0.0090
H -6.291 -1.790 0.039 0.0251 0.0079 -0.0133
H -5.583 4.038 0.960 0.0023 -0.0199 0.0042
H -8.040 2.129 2.200 -0.0104 -0.0097 -0.0091
H -6.152 2.982 -3.612 -0.0058 -0.0039 0.0294
H -9.018 1.244 -2.865 0.0368 0.0020 0.0220
H 2.256 3.253 1.337 -0.0221 0.0229 0.0173
H 6.702 3.562 0.153 -0.0304 -0.0617 -0.0063
H 10.122 -1.998 -2.115 -0.0040 0.0133 0.0000
H 10.311 0.905 -0.998 0.0035 0.0078 0.0112
H 6.379 -4.582 -2.075 -0.0390 0.0401 0.0111
H 1.867 -4.851 -0.861 0.0098 0.0592 0.0016

O=C=C(CC(F)(F)F)Oc1ccccc1:

Energy above the relaxed shape: 0.1796 hartree

22
positions, forces
O -1.322 -4.883 -5.335 -0.0187 0.0321 0.0148
C -1.666 -3.023 -4.125 0.0421 -0.0116 0.0020
C -1.440 -0.993 -2.550 -0.1699 -0.1234 -0.0199
C -3.799 -0.273 -1.176 -0.0008 -0.1594 0.0696
C -5.134 1.617 -2.082 -0.1528 0.1510 -0.1109
F -7.426 2.240 -0.938 0.0222 -0.0223 0.0248
F -6.092 1.467 -4.537 0.0184 -0.0336 0.0006
F -3.982 3.759 -2.230 0.0428 0.0412 0.0156
O 0.405 0.284 -2.180 0.1712 0.1166 0.0020
C 1.957 0.180 -0.073 0.0053 0.0438 -0.0228
C 1.842 -1.717 1.558 -0.0724 -0.0857 0.0274
C 3.190 -1.686 3.804 -0.0116 -0.0529 0.0021
C 5.016 0.195 4.125 -0.0398 -0.1764 0.1598
C 4.883 1.961 2.653 0.0801 0.2263 -0.1484
C 3.554 2.209 0.441 -0.0425 -0.0950 0.0281
H -3.690 0.185 0.873 0.0153 -0.0099 -0.0086
H -5.327 -1.956 -1.241 0.0370 0.0296 0.0035
H 0.122 -3.204 1.123 0.0511 0.0320 0.0158
H 2.841 -3.320 5.181 0.0101 0.0304 -0.0200
H 5.722 0.081 6.025 0.0237 0.0116 -0.0025
H 6.406 3.506 2.596 -0.0230 -0.0168 0.0191
H 3.628 3.537 -0.854 0.0121 0.0725 -0.0521

C=C[C@H](O)/C=C/C(=O)C(C)C:

Energy above the relaxed shape: 0.0565 hartree

25
positions, forces
C 7.539 -2.534 -3.239 0.0564 -0.0497 -0.0279
C 5.943 -1.798 -1.483 -0.0113 0.0537 -0.0618
C 4.380 0.561 -1.958 -0.0055 0.0085 -0.0180
O 4.930 2.351 -0.023 -0.0392 -0.0036 -0.0024
C 1.542 -0.061 -1.967 0.0646 0.0169 0.0032
C 0.015 0.854 -0.261 -0.0668 -0.0364 -0.0306
C -2.823 0.005 -0.537 0.0613 0.0576 0.0613
O -3.459 -1.410 -2.103 -0.0254 -0.0448 -0.0494
C -4.498 1.147 1.430 0.0643 0.0173 0.0664
C -3.803 -0.093 4.248 0.0213 -0.0347 -0.0703
C -7.099 0.770 0.960 -0.1082 0.0253 -0.0139
H 7.894 -1.539 -5.117 -0.0112 -0.0124 0.0313
H 8.805 -4.375 -2.966 -0.0298 0.0436 -0.0053
H 5.636 -2.565 0.234 -0.0052 -0.0321 0.0525
H 4.791 1.416 -3.926 -0.0006 -0.0144 0.0279
H 6.664 2.648 0.040 0.0294 0.0020 -0.0022
H 1.041 -1.209 -3.510 -0.0142 -0.0164 -0.0119
H 0.565 2.153 1.062 0.0127 0.0268 0.0340
H -3.902 3.177 1.715 -0.0105 -0.0169 -0.0108
H -4.207 -2.162 3.846 0.0037 0.0217 0.0162
H -1.769 0.059 4.746 -0.0147 0.0028 -0.0043
H -4.982 0.630 5.670 -0.0162 0.0108 0.0157
H -7.804 1.765 -0.804 0.0126 -0.0121 0.0151
H -8.420 1.636 2.465 0.0243 -0.0143 -0.0170
H -7.721 -1.188 0.734 0.0081 0.0006 0.0020

C=C[C@H](Cc1ccccc1)OC(C)=N:

Energy above the relaxed shape: 0.4212 hartree

29
positions, forces
C 0.067 5.310 2.750 -0.1086 -0.0846 -0.2876
C 0.210 2.867 2.247 -0.0303 0.1001 -0.1097
C -0.489 1.229 0.141 -0.1229 0.1502 0.0021
C 1.239 -0.244 -0.894 0.1363 0.0162 -0.1576
C 1.874 -2.407 0.538 0.0454 0.0350 0.0400
C 3.824 -2.105 2.248 0.0622 -0.0500 0.0208
C 4.487 -4.230 3.697 -0.0795 -0.0004 -0.0281
C 2.820 -6.383 3.979 0.0908 -0.0254 0.0889
C 0.732 -6.446 2.724 -0.0478 0.0649 -0.1087
C 0.394 -4.358 0.750 -0.0352 -0.0931 0.0577
O -1.601 3.434 -2.060 0.0209 -0.0884 0.0272
C -3.021 2.132 -3.696 -0.0855 0.0208 -0.0502
C -3.763 4.331 -5.719 0.1106 0.0356 0.1719
N -4.384 -0.050 -3.714 0.3245 0.0599 0.4092
H 0.575 6.312 3.947 0.0852 0.1412 0.2235
H -0.696 6.834 1.105 0.0220 -0.0498 0.0357
H 0.378 1.869 3.630 0.0414 -0.1191 0.1679
H -2.247 0.418 0.387 -0.0383 -0.0228 0.0142
H 2.973 1.627 -1.385 -0.0306 -0.0678 0.0157
H 0.879 -0.922 -2.884 -0.0104 0.0128 0.0195
H 5.232 -0.633 1.978 -0.0077 0.0030 0.0059
H 5.913 -4.478 4.888 0.0708 0.0112 0.0425
H 3.474 -7.997 5.647 -0.0217 0.0476 -0.0551
H -0.638 -7.799 2.362 -0.0201 -0.0314 0.0146
H -1.343 -4.442 -0.183 -0.0225 -0.0022 -0.0223
H -4.971 4.004 -6.935 -0.1082 -0.0458 -0.1292
H -4.694 5.834 -4.498 0.0113 -0.0178 -0.0085
H -2.012 5.234 -6.245 0.0016 -0.0017 -0.0141
H -5.194 -0.043 -4.933 -0.2538 0.0021 -0.3863

O=C(OCc1ccc(Cl)cc1)OCC1CC1:

Energy above the relaxed shape: 0.4175 hartree

29
positions, forces
O -1.457 1.128 0.509 -0.0075 -0.0129 0.0062
C 0.773 1.438 0.456 -0.0069 -0.0057 0.1379
O 2.153 2.105 -1.238 0.0554 0.0082 -0.0923
C 0.793 1.745 -3.849 0.2468 -0.2805 0.0306
C 0.942 -1.380 -4.515 -0.1047 0.0799 -0.0321
C 2.687 -2.615 -6.114 -0.0505 0.0240 0.0669
C 2.385 -5.048 -6.728 0.0121 0.0225 -0.0081
C 0.120 -6.172 -6.308 0.0269 -0.0856 -0.0369
Cl 0.062 -9.493 -7.569 -0.0076 0.0372 0.0203
C -1.767 -5.041 -5.180 -0.1084 0.0599 0.0131
C -1.566 -2.229 -4.701 -0.0137 -0.0775 0.0602
O 2.507 1.364 2.947 -0.0757 -0.0272 -0.1043
C 0.801 0.706 4.906 0.1658 0.0439 0.0911
C 0.561 3.147 6.202 -0.0762 0.0876 0.0734
C -2.001 4.562 5.680 0.0399 0.0527 -0.0220
C -1.847 3.604 8.228 -0.0559 -0.3233 -0.3398
H -0.493 2.639 -3.524 -0.2882 0.1604 0.0441
H 2.131 2.625 -4.630 0.0948 0.0688 -0.0901
H 4.177 -1.533 -5.808 0.0942 0.0281 -0.0204
H 3.947 -5.792 -7.591 0.0282 -0.0340 -0.0232
H -3.799 -5.930 -5.006 0.0484 0.0160 -0.0025
H -3.273 -1.494 -3.549 0.0342 -0.0022 -0.0266
H -0.858 -0.142 5.052 -0.0745 -0.0463 -0.0307
H 2.274 -0.410 6.154 -0.0356 0.0073 -0.0170
H 1.888 4.653 6.931 0.0045 -0.0376 -0.0214
H -2.885 3.914 3.984 -0.0206 -0.0145 0.0066
H -2.058 6.617 5.757 0.0123 0.0017 -0.0137
H -1.763 4.529 9.499 0.0192 0.2088 0.2923
H -3.319 1.808 7.951 0.0432 0.0404 0.0384

CS/C=N/C(=O)Cc1ccc([N+](=O)[O-])cc1:

Energy above the relaxed shape: 0.4164 hartree

26
positions, forces
C -4.123 -5.589 -0.367 -0.0486 -0.1094 0.0429
S -5.713 -4.093 -2.843 0.0656 0.0427 -0.0048
C -2.585 -2.510 -3.929 -0.1934 0.0228 -0.0634
N -0.453 -2.711 -3.081 -0.2121 -0.1825 0.1753
C 1.066 -1.525 -4.121 0.2946 0.1323 -0.0515
O 1.140 -0.918 -6.211 -0.0027 0.0436 -0.1347
C 3.528 -1.153 -2.596 -0.0724 0.3244 -0.1041
C 2.900 0.455 -0.373 -0.0730 0.0564 0.0381
C 2.075 -0.346 2.052 0.0082 0.0021 -0.0483
C 0.812 1.335 3.611 -0.0207 -0.0521 0.1586
C 0.465 3.836 3.619 0.0755 0.0139 -0.1426
N -0.284 5.585 5.486 -0.0062 -0.3210 0.0476
O -0.351 7.576 5.107 -0.0094 0.3023 -0.0384
O -0.971 4.309 7.317 -0.0139 0.0241 0.0444
C 1.472 4.865 1.095 -0.0936 0.0232 0.0814
C 1.923 3.154 -0.749 0.0950 -0.0003 -0.0554
H -3.036 -7.093 -1.405 0.0021 0.0174 0.0227
H -3.168 -4.826 1.384 -0.0134 0.0060 -0.0309
H -5.978 -7.161 0.563 0.0552 0.0490 -0.0227
H -3.622 -1.085 -5.692 0.0528 -0.0343 0.0506
H 4.978 0.236 -3.836 -0.0371 -0.0500 0.0281
H 4.150 -2.547 -2.045 0.1205 -0.2631 0.0898
H 2.176 -2.293 2.607 0.0044 -0.0049 0.0038
H 0.274 0.540 6.026 0.0137 0.0142 -0.0810
H 0.630 6.887 1.046 0.0336 -0.0293 -0.0226
H 2.782 4.217 -2.471 -0.0250 -0.0276 0.0169

C[Si](C)(C)/C=C\C=N/c1ccco1:

Energy above the relaxed shape: 0.2056 hartree

28
positions, forces
C 5.846 -0.894 -0.550 -0.0522 -0.0439 -0.0340
Si 3.734 -1.168 2.293 0.0318 -0.0308 -0.0139
C 3.855 1.783 4.259 0.0281 0.0074 -0.1381
C 5.200 -3.867 4.207 0.0354 0.0139 -0.0168
C 0.536 -2.334 1.087 0.0878 -0.0991 0.1257
C -1.139 -1.065 0.042 -0.1492 0.0267 -0.1028
C -0.704 1.202 -1.328 -0.0282 0.0632 0.0128
N -2.468 2.780 -2.363 0.1750 -0.0157 0.0516
C -4.648 2.125 -2.940 0.0060 0.2699 -0.1460
C -5.993 3.915 -4.639 -0.0714 -0.0413 -0.0026
C -8.668 2.486 -5.006 0.1860 0.0011 0.0863
C -8.192 0.426 -3.544 -0.0445 -0.0017 -0.0234
O -5.809 0.325 -2.556 -0.1573 -0.2384 0.0677
H 5.831 -2.690 -1.822 0.0036 0.0235 0.0300
H 7.667 -0.355 -0.180 0.0480 0.0116 0.0106
H 5.036 0.409 -1.872 -0.0036 0.0169 -0.0067
H 5.764 2.151 4.484 0.0334 0.0065 0.0201
H 2.735 1.286 5.586 -0.0703 -0.0135 0.1066
H 3.114 3.172 2.911 -0.0047 0.0058 0.0139
H 7.367 -3.631 4.785 -0.0493 -0.0044 -0.0171
H 4.135 -4.104 5.865 -0.0121 -0.0050 0.0286
H 4.883 -5.576 3.080 0.0089 0.0005 0.0023
H -0.282 -4.114 2.155 0.0243 0.0297 -0.0236
H -3.108 -1.973 -0.355 0.0356 0.0179 0.0139
H 1.099 2.068 -0.753 -0.0063 0.0039 -0.0172
H -5.672 5.768 -5.598 0.0102 -0.0230 0.0198
H -10.140 2.873 -6.017 -0.0851 0.0250 -0.0552
H -9.630 -0.989 -3.156 0.0200 -0.0069 0.0077